## Computed vibrations (isolated molecules, harmonic)

### NCCNS(=O)(=O)c1cccc(CN)c1, C9H15N3O2S

Frequencies (harmonic, cm-1): 24, 36, 48, 58, 103, 138, 162, 174, 214, 247, 264, 275, 279, 301, 347, 368, 424, 456, 465, 509, 524, 562, 584, 622, 656, 704, 717, 797, 814, 848, 858, 872, 911, 921, 952, 987, 998, 1009, 1012, 1016, 1078, 1099, 1105, 1123, 1143, 1178, 1183, 1194, 1201, 1247, 1275, 1289, 1332, 1336, 1342, 1384, 1397, 1419, 1427, 1457, 1467, 1506, 1510, 1512, 1519, 1626, 1647, 1661, 1662, 3002, 3008, 3044, 3057, 3095, 3118, 3184, 3189, 3205, 3213, 3504, 3510, 3533, 3593, 3599
Zero-point energy: 6.784 eV
Entropy at 298.15 K (vibrations below 60 cm^-1 counted as 60): 520.8 J/(mol K)
Rotational constants (GHz): 0.770, 0.363, 0.323

### CC(=O)[C@H](F)CC(C)C, C7H13FO

Frequencies (harmonic, cm-1): 37, 43, 98, 129, 163, 218, 234, 251, 276, 332, 390, 423, 439, 521, 556, 590, 808, 843, 859, 934, 964, 975, 992, 1010, 1041, 1112, 1161, 1174, 1205, 1258, 1278, 1288, 1352, 1361, 1386, 1398, 1405, 1410, 1426, 1469, 1474, 1480, 1495, 1502, 1512, 1520, 1779, 3026, 3028, 3030, 3045, 3052, 3078, 3093, 3101, 3107, 3112, 3115, 3123, 3171
Zero-point energy: 5.186 eV
Entropy at 298.15 K (vibrations below 60 cm^-1 counted as 60): 428.0 J/(mol K)
Rotational constants (GHz): 2.841, 0.841, 0.794

### CC(C)(C)C[C@H](CO)CC(=O)O, C9H18O3

Frequencies (harmonic, cm-1): 35, 49, 57, 77, 98, 187, 211, 225, 235, 248, 283, 288, 320, 336, 352, 371, 396, 407, 458, 506, 529, 560, 649, 659, 757, 857, 875, 896, 921, 948, 950, 960, 976, 1025, 1041, 1066, 1094, 1120, 1133, 1154, 1184, 1218, 1236, 1265, 1293, 1294, 1323, 1349, 1357, 1397, 1401, 1402, 1406, 1422, 1430, 1431, 1466, 1484, 1488, 1492, 1495, 1512, 1515, 1516, 1526, 1812, 3008, 3020, 3022, 3027, 3029, 3048, 3056, 3067, 3084, 3094, 3097, 3099, 3100, 3101, 3105, 3108, 3770, 3840
Zero-point energy: 7.234 eV
Entropy at 298.15 K (vibrations below 60 cm^-1 counted as 60): 496.1 J/(mol K)
Rotational constants (GHz): 1.204, 0.547, 0.444

### Cc1ccc([C@H]2CCC=C2[C@@H]2CO2)cc1, C14H16O

Frequencies (harmonic, cm-1): 13, 33, 56, 62, 90, 131, 158, 201, 216, 285, 308, 346, 361, 415, 437, 482, 544, 579, 640, 654, 673, 736, 774, 821, 830, 839, 854, 855, 878, 889, 930, 950, 962, 972, 987, 1007, 1013, 1038, 1043, 1065, 1066, 1097, 1128, 1147, 1165, 1172, 1195, 1201, 1229, 1240, 1242, 1262, 1283, 1287, 1317, 1328, 1333, 1341, 1373, 1418, 1444, 1448, 1490, 1496, 1503, 1507, 1524, 1553, 1623, 1665, 1701, 3001, 3025, 3038, 3054, 3080, 3104, 3108, 3112, 3119, 3127, 3159, 3164, 3176, 3181, 3206, 3208
Zero-point energy: 7.176 eV
Entropy at 298.15 K (vibrations below 60 cm^-1 counted as 60): 495.1 J/(mol K)
Rotational constants (GHz): 1.026, 0.390, 0.323

### COC(=O)C(=O)CCC(=O)c1ccc(OC)cc1, C13H14O5

Frequencies (harmonic, cm-1): 16, 25, 35, 53, 79, 97, 106, 134, 141, 163, 178, 226, 245, 255, 292, 306, 328, 345, 364, 422, 443, 477, 491, 505, 554, 570, 612, 640, 668, 728, 752, 779, 822, 823, 842, 859, 947, 961, 964, 991, 1001, 1020, 1030, 1060, 1079, 1125, 1130, 1182, 1185, 1194, 1196, 1214, 1222, 1228, 1274, 1295, 1332, 1335, 1355, 1388, 1402, 1453, 1458, 1478, 1480, 1482, 1498, 1506, 1508, 1517, 1554, 1622, 1656, 1722, 1777, 1786, 3027, 3050, 3065, 3066, 3098, 3098, 3144, 3149, 3165, 3185, 3197, 3202, 3215, 3225
Zero-point energy: 6.873 eV
Entropy at 298.15 K (vibrations below 60 cm^-1 counted as 60): 569.3 J/(mol K)
Rotational constants (GHz): 1.238, 0.153, 0.145

### C/C(=C/C(N)=O)S(C)(=O)=O, C5H9NO3S

Frequencies (harmonic, cm-1): 44, 78, 142, 180, 195, 200, 228, 244, 298, 327, 383, 407, 446, 476, 532, 540, 576, 630, 656, 742, 785, 886, 919, 975, 982, 1038, 1072, 1121, 1153, 1180, 1326, 1355, 1362, 1401, 1424, 1458, 1463, 1478, 1491, 1641, 1681, 1746, 3052, 3064, 3125, 3146, 3168, 3169, 3184, 3541, 3698
Zero-point energy: 3.993 eV
Entropy at 298.15 K (vibrations below 60 cm^-1 counted as 60): 429.5 J/(mol K)
Rotational constants (GHz): 1.834, 0.918, 0.756